## Bond strengths (computed, isolated molecules, 298.15 K, machine-learned potential, ±3 kJ/mol)

### CC(=O)Oc1cccc(C=CCC(C)C)c1

bond,radicals formed,bond dissociation enthalpy (kJ/mol)
C-C,methyl radical ([CH3]) + CC(C)CC=Cc1cccc(O[C]=O)c1,388
C-O,acetyl radical (C[C]=O) + CC(C)CC=Cc1cccc([O])c1,319
C-O,CC([O])=O + CC(C)CC=Cc1c[c]ccc1,418
C-C,CC(=O)Oc1c[c]ccc1 + [CH]=CCC(C)C,490
C-C,[CH]=Cc1cccc(OC(C)=O)c1 + [CH2]C(C)C,425
C-C,[CH2]C=Cc1cccc(OC(C)=O)c1 + isopropyl radical (C[CH]C),290
C-C,C[CH]CC=Cc1cccc(OC(C)=O)c1 + methyl radical ([CH3]),372
C-H,[CH2]C(=O)Oc1cccc(C=CCC(C)C)c1 + hydrogen atom ([H]),412
C-H,CC(=O)Oc1[c]ccc(C=CCC(C)C)c1 + hydrogen atom ([H]),477
C-H,CC(=O)Oc1c[c]cc(C=CCC(C)C)c1 + hydrogen atom ([H]),472
C-H,CC(=O)Oc1cc[c]c(C=CCC(C)C)c1 + hydrogen atom ([H]),475
C-H,CC(=O)Oc1cccc([C]=CCC(C)C)c1 + hydrogen atom ([H]),436
C-H,CC(=O)Oc1cccc(C=[C]CC(C)C)c1 + hydrogen atom ([H]),451
C-H,CC(=O)Oc1cccc(C=C[CH]C(C)C)c1 + hydrogen atom ([H]),342
C-H,C[C](C)CC=Cc1cccc(OC(C)=O)c1 + hydrogen atom ([H]),407
C-H,[CH2]C(C)CC=Cc1cccc(OC(C)=O)c1 + hydrogen atom ([H]),425
C-H,CC(=O)Oc1[c]c(C=CCC(C)C)ccc1 + hydrogen atom ([H]),472

### CC(=O)Oc1cccc(C=CCC(F)(F)F)c1

bond,radicals formed,bond dissociation enthalpy (kJ/mol)
C-C,methyl radical ([CH3]) + O=[C]Oc1cccc(C=CCC(F)(F)F)c1,391
C-O,acetyl radical (C[C]=O) + [O]c1cccc(C=CCC(F)(F)F)c1,320
C-O,CC([O])=O + FC(F)(F)CC=Cc1c[c]ccc1,419
C-C,CC(=O)Oc1c[c]ccc1 + [CH]=CCC(F)(F)F,491
C-C,[CH]=Cc1cccc(OC(C)=O)c1 + [CH2]C(F)(F)F,435
C-C,[CH2]C=Cc1cccc(OC(C)=O)c1 + F[C](F)F,343
C-F,CC(=O)Oc1cccc(C=CC[C](F)F)c1 + fluorine atom ([F]),535
C-H,[CH2]C(=O)Oc1cccc(C=CCC(F)(F)F)c1 + hydrogen atom ([H]),412
C-H,CC(=O)Oc1[c]ccc(C=CCC(F)(F)F)c1 + hydrogen atom ([H]),478
C-H,CC(=O)Oc1c[c]cc(C=CCC(F)(F)F)c1 + hydrogen atom ([H]),473
C-H,CC(=O)Oc1cc[c]c(C=CCC(F)(F)F)c1 + hydrogen atom ([H]),476
C-H,CC(=O)Oc1cccc([C]=CCC(F)(F)F)c1 + hydrogen atom ([H]),439
C-H,CC(=O)Oc1cccc(C=[C]CC(F)(F)F)c1 + hydrogen atom ([H]),460
C-H,CC(=O)Oc1cccc(C=C[CH]C(F)(F)F)c1 + hydrogen atom ([H]),356
C-H,CC(=O)Oc1[c]c(C=CCC(F)(F)F)ccc1 + hydrogen atom ([H]),471

### CC(=O)Oc1cccc(C=CCC2CC2)c1

bond,radicals formed,bond dissociation enthalpy (kJ/mol)
C-C,methyl radical ([CH3]) + O=[C]Oc1cccc(C=CCC2CC2)c1,389
C-O,acetyl radical (C[C]=O) + [O]c1cccc(C=CCC2CC2)c1,318
C-O,CC([O])=O + [c]1cccc(C=CCC2CC2)c1,418
C-C,CC(=O)Oc1c[c]ccc1 + [CH]=CCC1CC1,490
C-C,[CH]=Cc1cccc(OC(C)=O)c1 + [CH2]C1CC1,412
C-C,[CH2]C=Cc1cccc(OC(C)=O)c1 + [CH]1CC1,334
C-H,[CH2]C(=O)Oc1cccc(C=CCC2CC2)c1 + hydrogen atom ([H]),412
C-H,CC(=O)Oc1[c]ccc(C=CCC2CC2)c1 + hydrogen atom ([H]),478
C-H,CC(=O)Oc1c[c]cc(C=CCC2CC2)c1 + hydrogen atom ([H]),472
C-H,CC(=O)Oc1cc[c]c(C=CCC2CC2)c1 + hydrogen atom ([H]),475
C-H,CC(=O)Oc1cccc([C]=CCC2CC2)c1 + hydrogen atom ([H]),437
C-H,CC(=O)Oc1cccc(C=[C]CC2CC2)c1 + hydrogen atom ([H]),454
C-H,CC(=O)Oc1cccc(C=C[CH]C2CC2)c1 + hydrogen atom ([H]),333
C-H,CC(=O)Oc1cccc(C=CC[C]2CC2)c1 + hydrogen atom ([H]),447
C-H,CC(=O)Oc1cccc(C=CCC2[CH]C2)c1 + hydrogen atom ([H]),456
C-H,CC(=O)Oc1[c]c(C=CCC2CC2)ccc1 + hydrogen atom ([H]),471

### CC(=O)Oc1cccc(C=CCO)c1

bond,radicals formed,bond dissociation enthalpy (kJ/mol)
C-C,methyl radical ([CH3]) + O=[C]Oc1cccc(C=CCO)c1,390
C-O,acetyl radical (C[C]=O) + [O]c1cccc(C=CCO)c1,321
C-O,CC([O])=O + OCC=Cc1c[c]ccc1,418
C-C,CC(=O)Oc1c[c]ccc1 + [CH]=CCO,490
C-C,[CH]=Cc1cccc(OC(C)=O)c1 + [CH2]O,409
C-O,[CH2]C=Cc1cccc(OC(C)=O)c1 + hydroxyl radical ([OH]),313
C-H,[CH2]C(=O)Oc1cccc(C=CCO)c1 + hydrogen atom ([H]),412
C-H,CC(=O)Oc1[c]ccc(C=CCO)c1 + hydrogen atom ([H]),477
C-H,CC(=O)Oc1c[c]cc(C=CCO)c1 + hydrogen atom ([H]),473
C-H,CC(=O)Oc1cc[c]c(C=CCO)c1 + hydrogen atom ([H]),475
C-H,CC(=O)Oc1cccc([C]=CCO)c1 + hydrogen atom ([H]),437
C-H,CC(=O)Oc1cccc(C=[C]CO)c1 + hydrogen atom ([H]),458
C-H,CC(=O)Oc1cccc(C=C[CH]O)c1 + hydrogen atom ([H]),319
O-H,CC(=O)Oc1cccc(C=CC[O])c1 + hydrogen atom ([H]),443
C-H,CC(=O)Oc1[c]c(C=CCO)ccc1 + hydrogen atom ([H]),471

### CC(=O)c1cccc(C=CCC#N)c1

bond,radicals formed,bond dissociation enthalpy (kJ/mol)
C-C,methyl radical ([CH3]) + N#CCC=Cc1cccc([C]=O)c1,357
C-C,acetyl radical (C[C]=O) + N#CCC=Cc1c[c]ccc1,410
C-C,CC(=O)c1c[c]ccc1 + [CH]=CCC#N,493
C-C,[CH]=Cc1cccc(C(C)=O)c1 + [CH2]C#N,399
C-C,[CH2]C=Cc1cccc(C(C)=O)c1 + [C]#N,425
C-H,[CH2]C(=O)c1cccc(C=CCC#N)c1 + hydrogen atom ([H]),404
C-H,CC(=O)c1[c]ccc(C=CCC#N)c1 + hydrogen atom ([H]),470
C-H,CC(=O)c1c[c]cc(C=CCC#N)c1 + hydrogen atom ([H]),473
C-H,CC(=O)c1cc[c]c(C=CCC#N)c1 + hydrogen atom ([H]),470
C-H,CC(=O)c1cccc([C]=CCC#N)c1 + hydrogen atom ([H]),442
C-H,CC(=O)c1cccc(C=[C]CC#N)c1 + hydrogen atom ([H]),462
C-H,CC(=O)c1cccc(C=C[CH]C#N)c1 + hydrogen atom ([H]),325
C-H,CC(=O)c1[c]c(C=CCC#N)ccc1 + hydrogen atom ([H]),472

### CC(=O)c1cccc(C=CCC(N)=O)c1

bond,radicals formed,bond dissociation enthalpy (kJ/mol)
C-C,methyl radical ([CH3]) + NC(=O)CC=Cc1cccc([C]=O)c1,358
C-C,acetyl radical (C[C]=O) + NC(=O)CC=Cc1c[c]ccc1,410
C-C,CC(=O)c1c[c]ccc1 + [CH]=CCC(N)=O,492
C-C,[CH]=Cc1cccc(C(C)=O)c1 + [CH2]C(N)=O,416
C-C,[CH2]C=Cc1cccc(C(C)=O)c1 + N[C]=O,288
C-N,CC(=O)c1cccc(C=CC[C]=O)c1 + amino radical ([NH2]),415
C-H,[CH2]C(=O)c1cccc(C=CCC(N)=O)c1 + hydrogen atom ([H]),404
C-H,CC(=O)c1[c]ccc(C=CCC(N)=O)c1 + hydrogen atom ([H]),470
C-H,CC(=O)c1c[c]cc(C=CCC(N)=O)c1 + hydrogen atom ([H]),472
C-H,CC(=O)c1cc[c]c(C=CCC(N)=O)c1 + hydrogen atom ([H]),470
C-H,CC(=O)c1cccc([C]=CCC(N)=O)c1 + hydrogen atom ([H]),441
C-H,CC(=O)c1cccc(C=[C]CC(N)=O)c1 + hydrogen atom ([H]),453
C-H,CC(=O)c1cccc(C=C[CH]C(N)=O)c1 + hydrogen atom ([H]),327
N-H,CC(=O)c1cccc(C=CCC([NH])=O)c1 + hydrogen atom ([H]),472
C-H,CC(=O)c1[c]c(C=CCC(N)=O)ccc1 + hydrogen atom ([H]),463

### CC(=O)c1cccc(C=CCC2CC2)c1

bond,radicals formed,bond dissociation enthalpy (kJ/mol)
C-C,methyl radical ([CH3]) + O=[C]c1cccc(C=CCC2CC2)c1,355
C-C,acetyl radical (C[C]=O) + [c]1cccc(C=CCC2CC2)c1,409
C-C,CC(=O)c1c[c]ccc1 + [CH]=CCC1CC1,489
C-C,[CH]=Cc1cccc(C(C)=O)c1 + [CH2]C1CC1,416
C-C,[CH2]C=Cc1cccc(C(C)=O)c1 + [CH]1CC1,334
C-H,[CH2]C(=O)c1cccc(C=CCC2CC2)c1 + hydrogen atom ([H]),404
C-H,CC(=O)c1[c]ccc(C=CCC2CC2)c1 + hydrogen atom ([H]),469
C-H,CC(=O)c1c[c]cc(C=CCC2CC2)c1 + hydrogen atom ([H]),471
C-H,CC(=O)c1cc[c]c(C=CCC2CC2)c1 + hydrogen atom ([H]),469
C-H,CC(=O)c1cccc([C]=CCC2CC2)c1 + hydrogen atom ([H]),436
C-H,CC(=O)c1cccc(C=[C]CC2CC2)c1 + hydrogen atom ([H]),451
C-H,CC(=O)c1cccc(C=C[CH]C2CC2)c1 + hydrogen atom ([H]),332
C-H,CC(=O)c1cccc(C=CC[C]2CC2)c1 + hydrogen atom ([H]),447
C-H,CC(=O)c1cccc(C=CCC2[CH]C2)c1 + hydrogen atom ([H]),455
C-H,CC(=O)c1[c]c(C=CCC2CC2)ccc1 + hydrogen atom ([H]),465

### CC(=O)c1cccc(C=CCC=O)c1

bond,radicals formed,bond dissociation enthalpy (kJ/mol)
C-C,methyl radical ([CH3]) + O=[C]c1cccc(C=CCC=O)c1,356
C-C,acetyl radical (C[C]=O) + O=CCC=Cc1c[c]ccc1,410
C-C,CC(=O)c1c[c]ccc1 + [CH]=CCC=O,489
C-C,[CH]=Cc1cccc(C(C)=O)c1 + [CH2]C=O,397
C-C,[CH2]C=Cc1cccc(C(C)=O)c1 + formyl radical ([CH]=O),269
C-H,[CH2]C(=O)c1cccc(C=CCC=O)c1 + hydrogen atom ([H]),405
C-H,CC(=O)c1[c]ccc(C=CCC=O)c1 + hydrogen atom ([H]),470
C-H,CC(=O)c1c[c]cc(C=CCC=O)c1 + hydrogen atom ([H]),472
C-H,CC(=O)c1cc[c]c(C=CCC=O)c1 + hydrogen atom ([H]),470
C-H,CC(=O)c1cccc([C]=CCC=O)c1 + hydrogen atom ([H]),439
C-H,CC(=O)c1cccc(C=[C]CC=O)c1 + hydrogen atom ([H]),457
C-H,CC(=O)c1cccc(C=C[CH]C=O)c1 + hydrogen atom ([H]),318
C-H,CC(=O)c1cccc(C=CC[C]=O)c1 + hydrogen atom ([H]),373
C-H,CC(=O)c1[c]c(C=CCC=O)ccc1 + hydrogen atom ([H]),466